## Electron affinities of radicals (computed, gas phase, 298.15 K, machine-learned potential, ±0.5 kcal/mol)

radical: anion, electron affinity (kcal/mol)
[CH2]C(=O)NC1CCCC(CO)O1: [CH2-]C(=O)NC1CCCC(CO)O1, 42.5
[CH2]C(=O)ON1CCN(c2ccccc2)CC1: [CH2-]C(=O)ON1CCN(c2ccccc2)CC1, 44.8
CC(=O)NC1CCCC(C[O])O1: CC(=O)NC1CCCC(C[O-])O1, 49.9
CC([CH]S(C)(=O)=O)CBr: CC([CH-]S(C)(=O)=O)CBr, 56.0
[CH2]S(=O)(=O)CC(C)CBr: [CH2-]S(=O)(=O)CC(C)CBr, 56.7
COc1cc2ccc(C([NH])=O)cc2o1: COc1cc2ccc(C([NH-])=O)cc2o1, 68.7
CC(=O)[N]C1CCCC(CO)O1: CC(=O)[N-]C1CCCC(CO)O1, 70.3
[O]C(=O)c1cocc1Br: O=C([O-])c1cocc1Br, 87.4
[O]P(=O)(O)c1ccc(Cl)o1: O=P([O-])(O)c1ccc(Cl)o1, 106.7